**Calculated tautomers (isolated molecules, 298.15 K, ±0.3 kcal/mol)**

tautomer A: tautomer B | ΔH (A to B) (kcal/mol) | ΔG (A to B) (kcal/mol)
ON=c1[nH]ccs1: ONc1nccs1 | -2.7 | -2.4